Enthalpies of isomers, computed (isolated molecules, 298.15 K):

C9H17NO3 (±0.6 kcal/mol)

isomer	enthalpy above the lowest of these (kcal/mol)
CC(=O)COC(=O)NCC(C)(C)C	12.9
COC(=O)C/C(=N\CC(C)C)OC	38.1
CC(C)(C)CN(C=O)CCC(=O)O	7.9
CCCNC(=O)[C@H](CCC)C(=O)O	2.6
COC(=O)CN(C=O)CC(C)(C)C	20.7
CCC[C@H](C(C)=O)C(=O)NCOC	29.6
COC(=O)CCCCCNC(C)=O	11.0
CC(C)(C)CC(=N)OCCC(=O)O	16.7
CC(=O)NCCCCCOC(C)=O	9.9
CC(=O)N[C@H](CC(C)(C)C)C(=O)O	0.0
COC(=O)C/N=C(\CC(C)C)OC	37.8
CO/C(CC(C)C)=N/CCC(=O)O	24.8

C14H12F3N3O3 (±1 kcal/mol)

isomer	enthalpy above the lowest of these (kcal/mol)
O=Cc1nocc1O[C@H]1CCc2cnnc(C(F)(F)F)c2CC1	61.4
COc1cccc(NCOC(=O)c2cncc(C(F)(F)F)n2)c1	0.0

C9H14N10O (±0.3 kcal/mol)

isomer	enthalpy above the lowest of these (kcal/mol)
C=Cn1cc(NC(=O)N[C@H](C)[C@@H](N)c2nn[nH]n2)nn1	0.7
C=Cn1cc(NC(=O)N[C@H](C)[C@H](N)c2nn[nH]n2)nn1	0.0

C4H10O3Si (±0.4 kcal/mol)

isomer	enthalpy above the lowest of these (kcal/mol)
CC[SiH2]OCC(=O)O	3.5
CC(=O)O[SiH2]CCO	0.0
O=C(O)C[SiH2]CCO	20.1
CC(=O)OC[SiH2]CO	38.3
CO[SiH2]OC[C@H]1CO1	26.0
CC(=O)C[SiH2]OCO	8.0
O=CCO[SiH2]CCO	28.1
COCC(=O)OC[SiH3]	57.2
COC(=O)[C@H](O)C[SiH3]	38.9
CO[C@](O)([SiH3])CC=O	62.8
COC[C@H]([SiH3])C(=O)O	40.8
O=C(O)[C@H](CO)C[SiH3]	30.2

C11H13NO (±0.6 kcal/mol)

isomer	enthalpy above the lowest of these (kcal/mol)
COc1cc(C#N)cc(C(C)C)c1	4.2
CC(=O)Nc1cccc(C2CC2)c1	0.0

C6H10S (±0.17 kcal/mol)

isomer	enthalpy above the lowest of these (kcal/mol)
C=C/C(C)=C\SC	0.7
C=C/C(C)=C/SC	0.0

C12H14S (±0.6 kcal/mol)

isomer	enthalpy above the lowest of these (kcal/mol)
CC/C=C/C=C/C=C/c1cccs1	40.2
CS/C=C/C=C/Cc1ccccc1	33.3
c1cc2c(c3c1CCC3)CCCS2	0.0

C13H16S2 (±0.2 kcal/mol)

isomer	enthalpy above the lowest of these (kcal/mol)
C=C[C@H](S/C=C/c1cccs1)C1CCC1	0.0
C=C[C@H](S/C=C\c1cccs1)C1CCC1	0.2